One bond to hydrogen stretched or pressed: computed positions (bohr) and forces (hartree/bohr, ±0.00018); atoms in the order of the SMILES, hydrogens last

molecule	bond	relaxed length (bohr)	length (bohr)	force on H, away from its neighbour (hartree/bohr)	energy above the relaxed shape (hartree)
C#C[C@H](C=C)O/C=C\C(=O)O	C3–H13	2.059	1.813	0.1237	0.0134
COP(=O)(C/C=C/CBr)OC	C5–H15	2.059	2.470	-0.0772	0.0195

**C#C[C@H](C=C)O/C=C\C(=O)O**

C1: at (-0.030, 6.009, 0.402); force (-0.0003, -0.0006, -0.0004)
C2: at (-0.795, 4.061, -0.493); force (0.0005, 0.0011, 0.0023)
C3: at (-1.694, 1.671, -1.558); force (0.0255, -0.0157, 0.1138)
C4: at (-3.969, 0.601, -0.239); force (-0.0015, -0.0002, 0.0030)
C5: at (-5.166, 1.682, 1.690); force (0.0003, -0.0007, -0.0008)
O6: at (0.292, -0.188, -1.644); force (0.0016, -0.0013, 0.0016)
C7: at (1.315, -0.774, 0.598); force (-0.0001, -0.0002, -0.0005)
C8: at (3.076, -2.567, 0.915); force (0.0004, -0.0003, 0.0005)
C9: at (4.092, -4.147, -1.114); force (0.0003, 0.0002, 0.0009)
O10: at (3.489, -4.136, -3.309); force (-0.0003, 0.0000, -0.0011)
O11: at (5.895, -5.731, -0.207); force (0.0003, -0.0006, -0.0006)
H12: at (0.654, 7.735, 1.163); force (0.0002, 0.0004, 0.0001)
H13: at (-2.080, 1.924, -3.311); force (-0.0266, 0.0170, -0.1196)
H14: at (-4.595, -1.197, -0.993); force (0.0001, 0.0002, -0.0001)
H15: at (-6.797, 0.794, 2.534); force (-0.0002, 0.0000, 0.0000)
H16: at (-4.551, 3.476, 2.449); force (0.0002, 0.0002, 0.0001)
H17: at (0.656, 0.313, 2.203); force (0.0000, 0.0001, 0.0002)
H18: at (3.801, -2.861, 2.796); force (-0.0001, 0.0000, -0.0002)
H19: at (6.462, -6.699, -1.647); force (-0.0003, 0.0005, 0.0007)

**COP(=O)(C/C=C/CBr)OC**

C1: at (-4.798, 4.124, 3.373); force (0.0006, 0.0005, -0.0003)
O2: at (-2.182, 3.642, 2.847); force (-0.0003, 0.0000, -0.0006)
P3: at (-1.509, 1.923, 0.507); force (0.0006, -0.0016, 0.0062)
O4: at (-2.655, 2.596, -1.915); force (0.0006, 0.0003, -0.0011)
C5: at (1.882, 2.067, 0.572); force (0.0211, -0.0182, 0.0603)
C6: at (2.960, 0.371, -1.415); force (0.0017, -0.0018, 0.0041)
C7: at (4.259, -1.730, -0.909); force (-0.0001, 0.0001, -0.0010)
C8: at (5.250, -3.416, -2.912); force (-0.0003, -0.0002, -0.0003)
Br9: at (3.519, -6.698, -2.786); force (0.0002, 0.0002, -0.0001)
O10: at (-2.253, -0.807, 1.490); force (-0.0002, 0.0004, -0.0006)
C11: at (-2.972, -2.749, -0.268); force (-0.0003, -0.0001, 0.0002)
H12: at (-5.724, 2.388, 3.964); force (-0.0003, -0.0003, 0.0002)
H13: at (-4.840, 5.493, 4.897); force (-0.0001, -0.0002, -0.0002)
H14: at (-5.723, 4.888, 1.705); force (-0.0002, 0.0000, 0.0000)
H15: at (2.661, 1.426, 2.827); force (-0.0247, 0.0203, -0.0703)
H16: at (2.392, 4.035, 0.233); force (0.0017, -0.0002, 0.0030)
H17: at (2.573, 0.878, -3.364); force (-0.0003, 0.0007, 0.0004)
H18: at (4.613, -2.283, 1.031); force (0.0000, 0.0003, 0.0002)
H19: at (7.233, -3.876, -2.671); force (-0.0001, -0.0001, 0.0001)
H20: at (4.911, -2.678, -4.794); force (0.0001, -0.0001, 0.0001)
H21: at (-1.320, -3.861, -0.770); force (0.0001, -0.0001, -0.0001)
H22: at (-4.348, -3.932, 0.687); force (0.0001, 0.0000, 0.0000)
H23: at (-3.801, -1.908, -1.948); force (-0.0001, 0.0000, -0.0002)